Distorted molecules: calculated positions (Å), displacements from the relaxed shape (Å), forces (eV/Å, ±0.009) and work on the way back, half of force times distance (eV); atoms in the order of the SMILES, hydrogens last

N#C[C@](O)(CC(=O)O)Cc1ccccc1

26
positions, displacements, forces, work
N 1.327 2.088 1.791 0.167 -0.098 0.016 0.272 7.897 9.356 0.289
C 1.214 1.399 0.969 -0.131 -0.020 0.039 1.443 -7.292 -8.631 0.190
C 1.752 0.528 -0.104 0.181 0.099 0.053 -15.321 -3.717 0.342 1.561
O 2.896 0.473 -0.443 -0.043 0.105 0.034 10.678 1.179 -2.849 0.216
C 0.623 0.865 -1.397 -0.105 0.034 -0.027 6.079 1.876 2.610 0.322
C 1.252 2.207 -1.895 0.104 0.055 0.060 -3.799 -1.831 -1.807 0.302
O 2.297 2.749 -1.690 0.092 0.049 0.060 0.178 0.031 0.263 -0.017
O 0.315 2.604 -2.820 0.100 -0.054 -0.051 0.950 0.498 0.628 -0.018
C 1.264 -1.025 0.256 0.068 -0.050 -0.086 -0.867 3.517 3.872 0.284
C -0.198 -1.197 0.688 0.054 -0.045 -0.017 0.129 0.910 -0.666 0.011
C -0.690 -0.722 1.971 0.039 0.034 0.016 -2.354 -2.229 -4.569 0.120
C -2.039 -0.817 2.230 0.034 0.080 -0.046 -2.953 -1.005 3.677 0.175
C -3.062 -1.435 1.412 -0.101 0.006 0.060 7.034 1.246 -2.724 0.433
C -2.513 -1.785 0.152 -0.019 0.063 0.044 2.086 -0.193 -0.207 0.030
C -1.070 -1.708 -0.303 0.079 -0.005 -0.092 -3.570 1.702 6.356 0.438
H 3.191 1.299 -0.898 0.014 0.068 -0.055 -0.140 -0.535 0.492 0.033
H -0.369 0.808 -1.150 -0.038 -0.060 -0.031 -2.278 0.863 1.010 -0.002
H 0.745 0.123 -2.108 -0.112 0.051 0.036 0.798 -1.304 -1.668 0.108
H 0.623 3.417 -3.211 0.053 -0.070 -0.093 0.156 0.669 -0.424 0.000
H 1.920 -1.241 1.088 0.078 -0.053 -0.105 0.236 -0.449 0.312 -0.005
H 1.435 -1.685 -0.484 -0.041 -0.027 -0.022 0.997 -1.740 -2.892 -0.035
H -0.058 -0.365 2.657 -0.012 -0.034 -0.021 2.257 1.301 2.453 0.061
H -2.411 -0.667 3.342 0.016 -0.083 0.094 1.038 0.320 -2.239 0.110
H -4.056 -1.575 1.539 -0.051 -0.023 -0.065 -2.628 -0.167 1.054 -0.035
H -3.179 -2.250 -0.503 -0.005 0.031 0.109 -0.927 -0.612 -1.272 0.076
H -0.695 -2.026 -1.192 0.093 0.006 -0.014 0.505 -0.933 -2.475 -0.038

Sum of the work: 4.613 eV. Energy above the relaxed shape: 4.687 eV

CC(=O)COC(=O)/C=C/c1ccc(N)cc1

29
positions, displacements, forces, work
C -2.635 -3.429 -1.471 0.019 -0.037 -0.028 -1.360 2.098 1.645 0.075
C -3.968 -2.672 -1.426 0.009 0.011 0.009 -1.092 -1.561 -0.170 0.014
O -5.058 -3.236 -1.386 -0.021 0.026 0.008 1.157 0.247 0.052 0.009
C -4.035 -1.180 -1.501 -0.038 -0.016 0.021 1.795 0.759 -1.241 0.053
O -2.707 -0.552 -1.508 0.001 0.001 -0.004 -0.982 -0.408 0.137 0.001
C -2.154 -0.463 -0.263 -0.014 -0.008 0.016 2.680 2.033 -5.029 0.067
O -2.650 -0.842 0.695 0.016 0.041 -0.026 -2.797 -2.118 4.983 0.131
C -0.841 0.176 -0.366 -0.008 -0.033 0.000 1.056 0.873 0.207 0.019
C -0.100 0.374 0.746 -0.006 0.006 0.002 -0.197 -0.409 0.057 0.001
C 1.218 0.980 0.866 -0.002 -0.005 0.025 1.097 0.505 -0.737 0.012
C 1.909 1.011 2.106 0.048 -0.010 0.024 -2.272 -0.589 -1.150 0.065
C 3.149 1.579 2.221 0.029 -0.003 -0.011 -1.005 -1.103 3.046 0.030
C 3.749 2.103 1.157 -0.032 -0.027 0.026 2.865 1.728 -2.727 0.105
N 5.001 2.728 1.274 -0.016 -0.018 -0.004 1.397 -0.297 0.898 0.010
C 3.168 2.102 -0.116 0.025 -0.005 0.000 -1.784 -0.700 0.024 0.021
C 1.895 1.538 -0.268 0.005 -0.006 -0.013 0.545 -0.001 1.386 0.008
H -2.143 -3.193 -0.526 -0.017 -0.013 -0.014 0.131 -0.155 0.020 0.000
H -2.806 -4.453 -1.543 0.017 0.008 -0.010 -0.290 -1.585 -0.262 0.007
H -2.038 -3.023 -2.228 -0.005 0.009 0.033 0.920 0.363 -1.229 0.021
H -4.448 -0.910 -2.488 -0.010 -0.021 -0.011 0.010 -0.101 0.592 0.002
H -4.611 -0.792 -0.693 0.004 -0.006 0.018 -0.523 0.223 0.465 -0.002
H -0.489 0.573 -1.311 0.027 0.037 0.033 -0.293 -0.295 -0.084 0.011
H -0.529 -0.015 1.659 -0.010 -0.007 -0.010 -0.020 -0.015 0.231 0.001
H 1.340 0.570 2.923 -0.022 -0.029 -0.021 0.537 0.180 0.199 0.011
H 3.601 1.600 3.215 0.007 0.000 0.010 0.105 0.064 -0.405 0.002
H 5.584 2.811 0.424 0.013 0.013 -0.017 -0.818 -0.264 0.984 0.015
H 5.563 2.440 2.116 0.009 -0.002 0.045 -0.928 0.476 -1.525 0.039
H 3.645 2.555 -0.967 0.005 0.014 0.007 0.262 0.042 -0.011 -0.001
H 1.435 1.532 -1.234 0.010 -0.009 -0.002 -0.197 0.009 -0.356 0.001

Sum of the work: 0.725 eV. Energy above the relaxed shape: 0.704 eV